Effects of one substituent (calculated, gas phase, 298.15 K, from a machine-learned potential, ±0.02 eV)

Addition of methanol to the carbonyl group with CO:

substituent,molecule,product,reaction enthalpy (eV)
cyano,N#CC(=O)CCl,COC(O)(C#N)CCl,-0.671
H,O=CCCl,COC(O)CCl,-0.628
cyanomethyl,N#CCC(=O)CCl,COC(O)(CCl)CC#N,-0.600
aminomethyl,NCC(=O)CCl,COC(O)(CN)CCl,-0.598
carboxy,O=C(O)C(=O)CCl,COC(O)(CCl)C(=O)O,-0.592
allyl,C=CCC(=O)CCl,C=CCC(O)(CCl)OC,-0.561
methyl,CC(=O)CCl,COC(C)(O)CCl,-0.493
4-methylphenyl,Cc1ccc(C(=O)CCl)cc1,COC(O)(CCl)c1ccc(C)cc1,-0.474
2-thienyl,O=C(CCl)c1cccs1,COC(O)(CCl)c1cccs1,-0.417

Loss of hydrogen from the alcohol:

substituent,molecule,product,reaction enthalpy (eV)
bromo,COC(O)C(=O)OCBr,COC(=O)C(=O)OCBr + [H][H],0.357
aminomethyl,COC(O)C(=O)OCCN,COC(=O)C(=O)OCCN + [H][H],0.365
tert-butyl,COC(O)C(=O)OCC(C)(C)C,COC(=O)C(=O)OCC(C)(C)C + [H][H],0.379
dimethylamino,COC(O)C(=O)OCN(C)C,COC(=O)C(=O)OCN(C)C + [H][H],0.381
vinyl,C=CCOC(=O)C(O)OC,C=CCOC(=O)C(=O)OC + [H][H],0.381
methoxy,COCOC(=O)C(O)OC,COCOC(=O)C(=O)OC + [H][H],0.383
amino,COC(O)C(=O)OCN,COC(=O)C(=O)OCN + [H][H],0.385
methyl,CCOC(=O)C(O)OC,CCOC(=O)C(=O)OC + [H][H],0.387
cyclopropyl,COC(O)C(=O)OCC1CC1,COC(=O)C(=O)OCC1CC1 + [H][H],0.387
phenyl,COC(O)C(=O)OCc1ccccc1,COC(=O)C(=O)OCc1ccccc1 + [H][H],0.388
ethyl,CCCOC(=O)C(O)OC,CCCOC(=O)C(=O)OC + [H][H],0.388
H,COC(=O)C(O)OC,COC(=O)C(=O)OC + [H][H],0.389
methylthio,COC(O)C(=O)OCSC,COC(=O)C(=O)OCSC + [H][H],0.391
formyl,COC(O)C(=O)OCC=O,COC(=O)C(=O)OCC=O + [H][H],0.391
methoxycarbonyl,COC(=O)COC(=O)C(O)OC,COC(=O)COC(=O)C(=O)OC + [H][H],0.393
carboxy,COC(O)C(=O)OCC(=O)O,COC(=O)C(=O)OCC(=O)O + [H][H],0.393
mercapto,COC(O)C(=O)OCS,COC(=O)C(=O)OCS + [H][H],0.394
isopropyl,COC(O)C(=O)OCC(C)C,COC(=O)C(=O)OCC(C)C + [H][H],0.395
chloro,COC(O)C(=O)OCCl,COC(=O)C(=O)OCCl + [H][H],0.397
cyano,COC(O)C(=O)OCC#N,COC(=O)C(=O)OCC#N + [H][H],0.398
fluoro,COC(O)C(=O)OCF,COC(=O)C(=O)OCF + [H][H],0.399
nitro,COC(O)C(=O)OC[N+](=O)[O-],COC(=O)C(=O)OC[N+](=O)[O-] + [H][H],0.399
ethynyl,C#CCOC(=O)C(O)OC,C#CCOC(=O)C(=O)OC + [H][H],0.401
acetyl,COC(O)C(=O)OCC(C)=O,COC(=O)C(=O)OCC(C)=O + [H][H],0.402
trifluoromethyl,COC(O)C(=O)OCC(F)(F)F,COC(=O)C(=O)OCC(F)(F)F + [H][H],0.404
acetamido,COC(O)C(=O)OCNC(C)=O,COC(=O)C(=O)OCNC(C)=O + [H][H],0.407
acetoxy,COC(O)C(=O)OCOC(C)=O,COC(=O)C(=O)OCOC(C)=O + [H][H],0.409
benzyl,COC(O)C(=O)OCCc1ccccc1,COC(=O)C(=O)OCCc1ccccc1 + [H][H],0.411
methylsulfonyl,COC(O)C(=O)OCS(C)(=O)=O,COC(=O)C(=O)OCS(C)(=O)=O + [H][H],0.412
carbamoyl,COC(O)C(=O)OCC(N)=O,COC(=O)C(=O)OCC(N)=O + [H][H],0.416

Proton affinity:

substituent,molecule,product,proton affinity (eV)
cyano,CC(=O)Nc1cccnc1C#N,CC(=O)Nc1ccc[nH+]c1C#N,9.183
fluoro,CC(=O)Nc1cccnc1F,CC(=O)Nc1ccc[nH+]c1F,9.241
nitro,CC(=O)Nc1cccnc1[N+](=O)[O-],CC(=O)Nc1ccc[nH+]c1[N+](=O)[O-],9.247
carbamoyl,CC(=O)Nc1cccnc1C(N)=O,CC(=O)Nc1ccc[nH+]c1C(N)=O,9.287
formyl,CC(=O)Nc1cccnc1C=O,CC(=O)Nc1ccc[nH+]c1C=O,9.345
trifluoromethyl,CC(=O)Nc1cccnc1C(F)(F)F,CC(=O)Nc1ccc[nH+]c1C(F)(F)F,9.372
chloro,CC(=O)Nc1cccnc1Cl,CC(=O)Nc1ccc[nH+]c1Cl,9.423
carboxy,CC(=O)Nc1cccnc1C(=O)O,CC(=O)Nc1ccc[nH+]c1C(=O)O,9.433
methylsulfonyl,CC(=O)Nc1cccnc1S(C)(=O)=O,CC(=O)Nc1ccc[nH+]c1S(C)(=O)=O,9.440
bromo,CC(=O)Nc1cccnc1Br,CC(=O)Nc1ccc[nH+]c1Br,9.452
acetyl,CC(=O)Nc1cccnc1C(C)=O,CC(=O)Nc1ccc[nH+]c1C(C)=O,9.467
methoxy,COc1ncccc1NC(C)=O,COc1[nH+]cccc1NC(C)=O,9.555
mercapto,CC(=O)Nc1cccnc1S,CC(=O)Nc1ccc[nH+]c1S,9.635
methylthio,CSc1ncccc1NC(C)=O,CSc1[nH+]cccc1NC(C)=O,9.706
ethynyl,C#Cc1ncccc1NC(C)=O,C#Cc1[nH+]cccc1NC(C)=O,9.728
acetoxy,CC(=O)Nc1cccnc1OC(C)=O,CC(=O)Nc1ccc[nH+]c1OC(C)=O,9.776
methoxycarbonyl,COC(=O)c1ncccc1NC(C)=O,COC(=O)c1[nH+]cccc1NC(C)=O,9.812
H,CC(=O)Nc1cccnc1,CC(=O)Nc1ccc[nH+]c1,9.845
hydroxy,CC(=O)Nc1cccnc1O,CC(=O)Nc1ccc[nH+]c1O,9.852
dimethylamino,CC(=O)Nc1cccnc1N(C)C,CC(=O)Nc1ccc[nH+]c1N(C)C,9.859
methyl,CC(=O)Nc1cccnc1C,CC(=O)Nc1ccc[nH+]c1C,9.873
vinyl,C=Cc1ncccc1NC(C)=O,C=Cc1[nH+]cccc1NC(C)=O,9.878
hydroxymethyl,CC(=O)Nc1cccnc1CO,CC(=O)Nc1ccc[nH+]c1CO,9.907
amino,CC(=O)Nc1cccnc1N,CC(=O)Nc1ccc[nH+]c1N,9.930
ethyl,CCc1ncccc1NC(C)=O,CCc1[nH+]cccc1NC(C)=O,9.956
cyclopropyl,CC(=O)Nc1cccnc1C1CC1,CC(=O)Nc1ccc[nH+]c1C1CC1,9.975
isopropyl,CC(=O)Nc1cccnc1C(C)C,CC(=O)Nc1ccc[nH+]c1C(C)C,9.981
phenyl,CC(=O)Nc1cccnc1-c1ccccc1,CC(=O)Nc1ccc[nH+]c1-c1ccccc1,9.998
benzyl,CC(=O)Nc1cccnc1Cc1ccccc1,CC(=O)Nc1ccc[nH+]c1Cc1ccccc1,10.027
tert-butyl,CC(=O)Nc1cccnc1C(C)(C)C,CC(=O)Nc1ccc[nH+]c1C(C)(C)C,10.043
aminomethyl,CC(=O)Nc1cccnc1CN,CC(=O)Nc1ccc[nH+]c1CN,10.057
acetamido,CC(=O)Nc1cccnc1NC(C)=O,CC(=O)Nc1ccc[nH+]c1NC(C)=O,10.089